Computed geometry (gas phase, Å, at the energy minimum)

20
C6H10F2N2
H 1.11 -0.83 -2.49
H -1.33 0.93 1.53
H 1.32 -2.01 -1.19
H 2.63 1.53 -1.79
C 2.82 0.95 -0.88
H 3.80 0.49 -0.97
H -0.69 -1.23 -0.61
N -2.69 -0.50 0.91
C -0.49 -0.38 0.02
C -3.68 0.02 1.78
C 1.74 -1.12 -1.64
F -3.24 0.97 2.65
F -4.17 -0.99 2.54
N 1.82 -0.06 -0.65
C -1.55 0.07 0.89
H 2.84 1.64 -0.04
H -4.51 0.46 1.22
H 0.82 1.13 0.69
H 2.74 -1.34 -2.00
C 0.70 0.27 0.04
SMILES: CN(C)/C=C/C=N/C(F)F

20
C6H10F2N2
H -1.55 0.09 2.21
C -0.42 -0.41 0.46
H -2.11 -2.55 -0.26
H 0.73 0.30 -2.25
H 1.79 -0.56 -1.13
F -0.62 -3.35 0.80
H 0.71 3.11 -1.38
C 0.14 0.82 0.43
C 1.31 2.69 -0.56
H -0.17 1.55 1.18
C -1.38 -0.71 1.50
N -2.06 -1.78 1.70
H 1.04 3.20 0.36
H 2.39 0.87 -1.98
H -0.15 -1.17 -0.26
N 1.09 1.27 -0.41
C 1.52 0.42 -1.50
C -1.89 -2.83 0.77
H 2.36 2.89 -0.77
F -2.72 -3.85 1.10
SMILES: CN(C)/C=C/C=N\C(F)F

20
C6H10F2N2
H 0.15 1.79 -0.66
C -0.38 -1.07 0.82
F -1.72 -0.92 -2.99
F -1.88 -3.08 -2.89
H -0.71 -0.22 -1.17
H -3.29 -1.86 -2.20
H 1.75 1.40 2.90
H 0.90 2.69 2.04
H 2.56 2.28 1.60
C 1.61 1.87 1.93
C -0.92 -1.06 -0.52
H 1.91 2.01 -0.58
H 0.64 -0.38 2.49
N 1.16 0.88 0.97
N -1.67 -2.02 -0.92
H 1.24 0.45 -1.06
H -0.71 -1.91 1.42
C 1.10 1.30 -0.40
C -2.20 -1.95 -2.22
C 0.45 -0.19 1.43
SMILES: CN(C)/C=C\C=N\C(F)F

19
C4H10BrN3O
O 0.94 0.90 1.71
H -2.42 -0.47 0.16
H -1.04 2.52 -2.04
N -1.62 -0.41 -0.45
C 0.26 0.13 1.06
Br 2.97 -2.18 0.90
H -0.22 -1.74 0.50
H 1.63 -1.18 2.75
N -0.73 1.59 -2.26
H -1.20 1.51 0.41
C -0.70 0.63 -0.01
N 0.31 -1.22 1.18
H 0.89 1.80 -0.85
H -1.96 -0.15 -1.37
H -0.24 1.64 -3.14
H 1.02 -2.81 2.31
H 0.67 0.21 -1.60
C 1.32 -1.84 1.95
C 0.14 1.08 -1.21
SMILES: NC[C@@H](N)C(=O)NCBr